Calculated conformers (isolated molecules, atoms numbered as in the SMILES, hydrogens last, from a machine-learned potential, ±0.004 eV):

C=C(C)COC(=N)CC

conformer: shape | energy above the lowest (eV)
1: C1-C2-C4-O5 -125°; C2-C4-O5-C6 -177°; C4-O5-C6-N7 -1°; O5-C6-C8-C9 -66° | 0.000
2: C1-C2-C4-O5 124°; C2-C4-O5-C6 177°; C4-O5-C6-N7 -1°; O5-C6-C8-C9 -63° | 0.001
3: C1-C2-C4-O5 0°; C2-C4-O5-C6 180°; C4-O5-C6-N7 -1°; O5-C6-C8-C9 -69° | 0.007
4: C1-C2-C4-O5 117°; C2-C4-O5-C6 -87°; C4-O5-C6-N7 -6°; O5-C6-C8-C9 -65° | 0.033

C=C(C)COC(=N)CC(=O)O

1: C1-C2-C4-O5 122°; C2-C4-O5-C6 177°; C4-O5-C6-N7 -1°; O5-C6-C8-C9 -180°; C6-C8-C9-O10 -1°; hydrogen bond N7-H···O10 2.07 Å | 0.000
2: C1-C2-C4-O5 -123°; C2-C4-O5-C6 -178°; C4-O5-C6-N7 -1°; O5-C6-C8-C9 172°; C6-C8-C9-O10 -173°; hydrogen bond O11-H···N7 1.73 Å | 0.020
3: C1-C2-C4-O5 121°; C2-C4-O5-C6 171°; C4-O5-C6-N7 5°; O5-C6-C8-C9 72°; C6-C8-C9-O10 11° | 0.046
4: C1-C2-C4-O5 -122°; C2-C4-O5-C6 -178°; C4-O5-C6-N7 5°; O5-C6-C8-C9 76°; C6-C8-C9-O10 13° | 0.062
5: C1-C2-C4-O5 -1°; C2-C4-O5-C6 177°; C4-O5-C6-N7 2°; O5-C6-C8-C9 54°; C6-C8-C9-O10 -125° | 0.063

C=C(C)COC(=N)C[C@H]1CO1

1: C1-C2-C4-O5 2°; C2-C4-O5-C6 -180°; C4-O5-C6-N7 3°; O5-C6-C8-C9 -156°; C6-C8-C9-C10 -143° | 0.000
2: C1-C2-C4-O5 -125°; C2-C4-O5-C6 -173°; C4-O5-C6-N7 -1°; O5-C6-C8-C9 -63°; C6-C8-C9-C10 93° | 0.015
3: C1-C2-C4-O5 123°; C2-C4-O5-C6 180°; C4-O5-C6-N7 -1°; O5-C6-C8-C9 133°; C6-C8-C9-C10 -22°; hydrogen bond N7-H···O11 2.23 Å | 0.019
4: C1-C2-C4-O5 125°; C2-C4-O5-C6 180°; C4-O5-C6-N7 0°; O5-C6-C8-C9 -62°; C6-C8-C9-C10 92° | 0.020
5: C1-C2-C4-O5 -1°; C2-C4-O5-C6 -178°; C4-O5-C6-N7 -2°; O5-C6-C8-C9 136°; C6-C8-C9-C10 -24°; hydrogen bond N7-H···O11 2.20 Å | 0.025

C=C(C)COC(=N)CCN

1: C1-C2-C4-O5 124°; C2-C4-O5-C6 175°; C4-O5-C6-N7 -1°; O5-C6-C8-C9 -81°; C6-C8-C9-N10 -64° | 0.000
2: C1-C2-C4-O5 126°; C2-C4-O5-C6 177°; C4-O5-C6-N7 3°; O5-C6-C8-C9 -157°; C6-C8-C9-N10 -66°; hydrogen bond N7-H···N10 2.20 Å | 0.008
3: C1-C2-C4-O5 -126°; C2-C4-O5-C6 -177°; C4-O5-C6-N7 0°; O5-C6-C8-C9 -78°; C6-C8-C9-N10 68° | 0.047
4: C1-C2-C4-O5 -2°; C2-C4-O5-C6 -177°; C4-O5-C6-N7 -1°; O5-C6-C8-C9 -73°; C6-C8-C9-N10 71° | 0.048
5: C1-C2-C4-O5 139°; C2-C4-O5-C6 -71°; C4-O5-C6-N7 -1°; O5-C6-C8-C9 -80°; C6-C8-C9-N10 -65° | 0.093

C=C(C)COC(=N)CCc1ccccc1

1: C1-C2-C4-O5 -126°; C2-C4-O5-C6 -176°; C4-O5-C6-N7 -3°; O5-C6-C8-C9 -60°; C6-C8-C9-C10 -58° | 0.000
2: C1-C2-C4-O5 123°; C2-C4-O5-C6 -177°; C4-O5-C6-N7 -4°; O5-C6-C8-C9 -55°; C6-C8-C9-C10 -56° | 0.002
3: C1-C2-C4-O5 -121°; C2-C4-O5-C6 179°; C4-O5-C6-N7 3°; O5-C6-C8-C9 56°; C6-C8-C9-C10 59° | 0.002
4: C1-C2-C4-O5 -122°; C2-C4-O5-C6 -176°; C4-O5-C6-N7 0°; O5-C6-C8-C9 -63°; C6-C8-C9-C10 179° | 0.041
5: C1-C2-C4-O5 -122°; C2-C4-O5-C6 179°; C4-O5-C6-N7 6°; O5-C6-C8-C9 97°; C6-C8-C9-C10 -56° | 0.045

C=C(C)COC(=N)COc1ccccc1

1: C1-C2-C4-O5 125°; C2-C4-O5-C6 178°; C4-O5-C6-N7 2°; O5-C6-C8-O9 -168°; C6-C8-O9-C10 79° | 0.000
2: C1-C2-C4-O5 -123°; C2-C4-O5-C6 -177°; C4-O5-C6-N7 -1°; O5-C6-C8-O9 173°; C6-C8-O9-C10 -83° | 0.000
3: C1-C2-C4-O5 124°; C2-C4-O5-C6 -180°; C4-O5-C6-N7 0°; O5-C6-C8-O9 -178°; C6-C8-O9-C10 178° | 0.000
4: C1-C2-C4-O5 -124°; C2-C4-O5-C6 -175°; C4-O5-C6-N7 2°; O5-C6-C8-O9 -167°; C6-C8-O9-C10 79° | 0.001
5: C1-C2-C4-O5 -1°; C2-C4-O5-C6 179°; C4-O5-C6-N7 -1°; O5-C6-C8-O9 179°; C6-C8-O9-C10 179° | 0.006